# Molecules in contact (calculated, gas phase, best geometry found, against the relaxed molecules far apart, ±0.004 eV)

| pair | interaction energy (eV) | closest contact |
| --- | --- | --- |
| ClC(Cl)Cl with NC(N)=O | -0.309 | H···O 2.03 Å |